Geometry of ONCc1cnc[nH]1, C4H7N3O (calculated, isolated molecules, Å, at the energy minimum):

15
ONCc1cnc[nH]1
N 2.179 0.802 -1.253
H -2.141 -1.966 1.335
H 0.097 -1.547 -0.746
C 1.792 -0.442 -1.407
H -1.978 0.517 -0.209
C 0.166 0.508 -0.264
H -1.186 1.656 0.874
H 2.347 -1.213 -1.912
C -1.127 0.649 0.460
C 1.168 1.401 -0.536
H 1.212 2.440 -0.261
H -0.481 -0.252 2.147
N -1.324 -0.272 1.580
O -1.304 -1.610 1.032
N 0.580 -0.672 -0.839

Rotational constants (GHz): 5.111, 1.430, 1.179